**Reaction enthalpies from bond strengths, calculated (gas phase, 298.15 K, bond dissociation enthalpies in kcal/mol, ±0.5 kcal/mol)**

CC(=O)CC(=O)OCC=O + OO → CO + O=CCOC(=O)CC(=O)O; broken C-C in CC(=O)CC(=O)OCC=O 86.3, O-O in OO 50.1; formed C-O in CO 91.8, C-O in O=CCOC(=O)CC(=O)O 109.5; ΔH 136.4 - 201.3 = -64.9 kcal/mol